## Reaction enthalpies from bond strengths (computed, isolated molecules, 298.15 K, bond dissociation enthalpies in kcal/mol, ±0.5 kcal/mol)

C=CN(COC)C(=O)O + water, O -> COCN(O)C(=O)O + ethylene, C=C: ΔH 48.9 kcal/mol
  broken: N-C in C=CN(COC)C(=O)O 107.4, O-H in water, O 118.6
  formed: N-O in COCN(O)C(=O)O 66.6, C-H in ethylene, C=C 110.5